Computed positions (Å), a relaxed molecule. Atoms in no particular order

{"atoms": ["H", "C", "H", "H", "C", "C", "H", "H", "H", "H", "C", "C", "H", "H", "O", "C", "H", "C", "O", "H", "C", "H", "H", "H", "C"],
 "positions": [[-0.036, 1.967, -1.278], [1.107, 0.54, -0.061], [1.524, 2.953, 1.191], [-2.216, 0.378, -0.656], [0.586, -3.236, -0.682], [-0.89, -0.863, 0.458], [-0.598, 1.744, 1.751], [0.625, 3.992, -0.003], [1.496, -2.063, 0.813], [-3.006, -0.622, 0.595], [-0.572, 2.314, 0.834], [-2.228, -0.593, -0.162], [1.2, -4.147, -0.573], [-1.506, 2.782, 0.563], [-0.759, -1.163, 1.627], [0.343, -0.736, -0.432], [-2.413, -1.352, -0.923], [0.318, 1.805, -0.266], [-0.534, -3.306, -1.13], [0.022, -0.677, -1.474], [1.231, -1.955, -0.243], [1.402, 0.469, 0.99], [2.027, 0.578, -0.65], [2.174, -1.848, -0.788], [0.702, 3.039, 0.496]]}

SMILES: CC(=O)[C@H](CC=O)CC1CC1